Calculated heats of reaction (gas phase, 298.15 K, machine-learned potential, ±0.03 eV)

reaction: type | ΔH (eV) | ΔG (eV) | log10 K
- Oc1c[nH]c(S)n1 + O[N+](=O)[O-] (nitric acid) = O=[N+]([O-])c1[nH]c(S)nc1O + O (water): nitration of the aromatic ring with nitric acid | -1.381 | -1.296 | 21.9